**Calculated conformers (isolated molecules, atoms numbered as in the SMILES, hydrogens last, ±0.4 kJ/mol)**

CCO[C@H]1SC[C@H](Cl)[C@H]1[C@H](C)[C@H]1CC[C@H]2CCN[C@H]2C1

conformer	shape	ΔE (kJ/mol)
1	C1-C2-O3-C4 -176°; C2-O3-C4-S5 72°; C7-C9-C10-C11 -176°; C9-C10-C12-C13 104°; C10 on C12 equatorial; C16 on C15 axial; N18 on C19 equatorial	0.0
2	C1-C2-O3-C4 178°; C2-O3-C4-S5 71°; C7-C9-C10-C11 15°; C9-C10-C12-C13 -63°; C10 on C12 equatorial; C16 on C15 axial; N18 on C19 equatorial	2.3
3	C1-C2-O3-C4 74°; C2-O3-C4-S5 70°; C7-C9-C10-C11 14°; C9-C10-C12-C13 -63°; C10 on C12 equatorial; C16 on C15 axial; N18 on C19 equatorial	7.3
4	C1-C2-O3-C4 179°; C2-O3-C4-S5 71°; C7-C9-C10-C11 -166°; C9-C10-C12-C13 -170°	10.6
5	C1-C2-O3-C4 72°; C2-O3-C4-S5 67°; C7-C9-C10-C11 -65°; C9-C10-C12-C13 60°	11.2

CCO[C@H]1SC[C@H](Cl)[C@H]1[C@@H](C)[C@H]1CC[C@@H]2CCN[C@@H]2C1

conformer	shape	ΔE (kJ/mol)
1	C1-C2-O3-C4 177°; C2-O3-C4-S5 70°; C7-C9-C10-C11 48°; C9-C10-C12-C13 145°; C10 on C12 equatorial; C16 on C15 equatorial; N18 on C19 axial	0.0
2	C1-C2-O3-C4 179°; C2-O3-C4-S5 70°; C7-C9-C10-C11 -92°; C9-C10-C12-C13 138°; C10 on C12 equatorial; C16 on C15 equatorial; N18 on C19 axial	8.6
3	C1-C2-O3-C4 176°; C2-O3-C4-S5 69°; C7-C9-C10-C11 47°; C9-C10-C12-C13 59°	16.0
4	C1-C2-O3-C4 177°; C2-O3-C4-S5 71°; C7-C9-C10-C11 48°; C9-C10-C12-C13 147°	18.7
5	C1-C2-O3-C4 79°; C2-O3-C4-S5 71°; C7-C9-C10-C11 41°; C9-C10-C12-C13 57°	18.8